Conformers of C[C@H](O)NN(/C=N/O)c1nc2c([nH]1)OC[C@@H]2C(F)(F)F, computed (isolated molecules, atoms numbered as in the SMILES, hydrogens last, ±0.4 kJ/mol):

conformer	shape	relative energy (kJ/mol)
1	C1-C2-O3-H25 -76°; C1-C2-N4-N5 35°; C2-N4-N5-C6 -118°; N4-N5-C6-N7 -176°; C6-N7-O8-H28 -180°; hydrogen bond O3-H···N10 1.88 Å; hydrogen bond N13-H···N7 1.97 Å	0.00
2	C1-C2-O3-H25 -156°; C1-C2-N4-N5 72°; C2-N4-N5-C6 -110°; N4-N5-C6-N7 -175°; C6-N7-O8-H28 178°; hydrogen bond O3-H···N10 2.00 Å; hydrogen bond N13-H···N7 2.01 Å	1.67
3	C1-C2-O3-H25 -81°; C1-C2-N4-N5 170°; C2-N4-N5-C6 106°; N4-N5-C6-N7 178°; C6-N7-O8-H28 -176°; hydrogen bond O3-H···N10 2.08 Å; hydrogen bond N13-H···N7 2.02 Å	3.38
4	C1-C2-O3-H25 -59°; C1-C2-N4-N5 -162°; C2-N4-N5-C6 -105°; N4-N5-C6-N7 177°; C6-N7-O8-H28 177°; hydrogen bond N13-H···N7 2.02 Å	6.38
5	C1-C2-O3-H25 163°; C1-C2-N4-N5 -171°; C2-N4-N5-C6 91°; N4-N5-C6-N7 -8°; C6-N7-O8-H28 -179°	11.74